## Computed reaction enthalpies from bond strengths (gas phase, 298.15 K, bond dissociation enthalpies in kcal/mol, machine-learned potential, ±0.5 kcal/mol)

C=CC(S)CC(C=C)C(=O)O + [H][H] -> C=CCC(=O)O + C=CC(C)S: ΔH -9.0 kcal/mol
  broken: C-C in C=CC(S)CC(C=C)C(=O)O 69.9, H-H in [H][H] 104.1
  formed: C-H in C=CCC(=O)O 81.5, C-H in C=CC(C)S 101.5